## Computed isomers (isolated molecules, 298.15 K)

### C5H12ClNO2Si (±0.5 kcal/mol)

| isomer | ΔH relative to the lowest isomer listed (kcal/mol) |
| --- | --- |
| C[Si](C)(C)[C@H](NCl)C(=O)O | 0.0 |
| C[Si](C)(C)[C@H](Cl)C[N+](=O)[O-] | 48.5 |

### C12H12O2 (±0.2 kcal/mol)

| isomer | ΔH relative to the lowest isomer listed (kcal/mol) |
| --- | --- |
| c1coc([C@@H]2CC[C@@H]2c2ccco2)c1 | 1.8 |
| c1coc([C@H]2CC[C@@H]2c2ccco2)c1 | 0.0 |

### C6H8F2 (±0.18 kcal/mol)

| isomer | ΔH relative to the lowest isomer listed (kcal/mol) |
| --- | --- |
| FC/C=C\C=C/CF | 3.6 |
| FC/C=C\C=C\CF | 1.5 |
| FC/C=C/C=C/CF | 0.0 |

### C11H19N5O4S (±0.3 kcal/mol)

| isomer | ΔH relative to the lowest isomer listed (kcal/mol) |
| --- | --- |
| NN[C@H]1[C@H](O)C[C@H](NO)C[C@@H]1NS(=O)(=O)c1ccncc1 | 1.1 |
| NN[C@H]1[C@H](NS(=O)(=O)c2ccncc2)C[C@@H](NO)C[C@H]1O | 1.2 |
| NN[C@H]1[C@H](O)C[C@@H](NO)C[C@@H]1NS(=O)(=O)c1ccncc1 | 0.0 |
| NN[C@H]1[C@@H](O)C[C@H](NO)C[C@H]1NS(=O)(=O)c1ccncc1 | 0.2 |

### C9H16 (±0.19 kcal/mol)

| isomer | ΔH relative to the lowest isomer listed (kcal/mol) |
| --- | --- |
| C=CC[C@H]1CC[C@H]1CC | 1.6 |
| C=CC[C@H]1CC[C@@H]1CC | 0.0 |

### C10H9F4NO (±0.7 kcal/mol)

| isomer | ΔH relative to the lowest isomer listed (kcal/mol) |
| --- | --- |
| O=C(Cc1ccc(C(F)(F)F)cc1)NCF | 0.0 |
| O=C(CC(F)(F)F)NCc1ccc(F)cc1 | 1.4 |

### C8H16N2O (±0.5 kcal/mol)

| isomer | ΔH relative to the lowest isomer listed (kcal/mol) |
| --- | --- |
| C=CO[C@H](/C=C/CN)N(C)C | 45.8 |
| C1C[C@H]2CCNC[C@@H]2OCN1 | 13.2 |
| C=CCCN(C)C(=O)CCN | 9.8 |
| CC[C@H](N)C(=O)NCC1CC1 | 6.5 |
| C=CCC[C@H](CN)NC(C)=O | 0.0 |
| CC(=O)N[C@H]1N[C@@H]1C(C)(C)C | 5.6 |

### C6H8O3S (±0.5 kcal/mol)

| isomer | ΔH relative to the lowest isomer listed (kcal/mol) |
| --- | --- |
| C#C[C@H](O)C(=O)OCSC | 51.5 |
| C#C[C@H](C=O)CS(C)(=O)=O | 60.2 |
| C#CCOC(=O)[C@H](O)SC | 49.6 |
| CC(=O)CC(=S)CC(=O)O | 3.2 |
| CC(=O)O[C@H](C=O)/C=C\S | 20.4 |
| C#C/C=C(/O)CS(C)(=O)=O | 56.7 |
| CC(=O)[C@H]1C(=O)OC[C@@H]1S | 0.0 |
| C=CCC(=O)OC(=O)CS | 12.8 |